## Calculated reaction enthalpies from bond strengths (isolated molecules, 298.15 K, bond dissociation enthalpies in kcal/mol, ±0.5 kcal/mol)

O=C(O)C1C=COC=C1 + Cl → O=C(O)Cl + C1=COC=CC1
Broken: C-C in O=C(O)C1C=COC=C1 65.5, Cl-H in Cl 103.0
Formed: C-Cl in O=C(O)Cl 84.1, C-H in C1=COC=CC1 74.2
ΔH = 168.5 - 158.3 = 10.2 kcal/mol